Geometry and vibrations, computed (gas phase, Å, at the energy minimum):

**CN(C)c1cc(O)oc1N, C6H10N2O2**

20
C6H10N2O2
C -0.32 -0.68 -2.24
N -0.83 -0.12 -1.01
C -1.96 -0.88 -0.50
C 0.15 0.20 -0.06
C 1.57 0.25 -0.33
C 2.14 0.64 0.83
O 3.43 0.82 1.15
O 1.24 0.85 1.80
C -0.02 0.57 1.24
N -1.15 0.80 2.03
H -1.15 -0.82 -2.93
H 0.38 0.01 -2.70
H 0.18 -1.64 -2.10
H -2.73 -0.94 -1.27
H -1.67 -1.91 -0.22
H -2.37 -0.40 0.38
H 2.09 0.01 -1.24
H 3.46 1.16 2.05
H -1.13 0.30 2.90
H -1.30 1.78 2.21

Vibrational wavenumbers, cm⁻¹: 36, 141, 182, 194, 208, 221, 255, 268, 305, 310, 374, 396, 409, 551, 597, 646, 656, 681, 751, 766, 794, 958, 1030, 1060, 1082, 1127, 1154, 1182, 1209, 1218, 1226, 1286, 1306, 1409, 1446, 1459, 1486, 1498, 1508, 1515, 1531, 1657, 1694, 1726, 2966, 2969, 3092, 3093, 3136, 3169, 3291, 3513, 3591, 3838
Zero-point energy: 431.7 kJ/mol
Entropy at 298.15 K (vibrations below 60 cm^-1 counted as 60): 413.2 J/(mol K)
Rotational constants (GHz): 2.202, 1.038, 0.726

**C=CN1C[C@H]1[Si](C)(C)C, C7H15NSi**

24
C7H15NSi
C -1.54 1.35 -3.06
C -1.68 0.39 -2.15
N -0.56 -0.18 -1.49
C -0.78 -1.56 -1.05
C -0.82 -0.46 -0.04
Si 0.62 -0.04 1.07
C 2.16 -0.82 0.35
C 0.80 1.81 1.11
C 0.29 -0.70 2.78
H -0.56 1.72 -3.33
H -2.41 1.77 -3.55
H -2.66 0.01 -1.88
H -1.72 -2.02 -1.32
H 0.09 -2.20 -1.12
H -1.83 -0.21 0.29
H 2.12 -1.91 0.41
H 3.05 -0.49 0.90
H 2.28 -0.53 -0.69
H 0.93 2.20 0.10
H 1.66 2.12 1.71
H -0.09 2.29 1.53
H 0.18 -1.79 2.77
H 1.10 -0.46 3.47
H -0.63 -0.28 3.20

Vibrational wavenumbers, cm⁻¹: 39, 63, 101, 131, 150, 163, 169, 186, 192, 211, 255, 274, 328, 399, 485, 600, 666, 678, 703, 706, 743, 756, 770, 795, 848, 864, 865, 876, 910, 966, 988, 1005, 1069, 1118, 1128, 1221, 1248, 1284, 1287, 1294, 1326, 1359, 1436, 1457, 1461, 1463, 1469, 1471, 1479, 1511, 1693, 3026, 3027, 3029, 3077, 3088, 3108, 3109, 3110, 3111, 3113, 3115, 3119, 3164, 3206, 3261
Zero-point energy: 534.3 kJ/mol
Entropy at 298.15 K (vibrations below 60 cm^-1 counted as 60): 462.1 J/(mol K)
Rotational constants (GHz): 2.220, 0.805, 0.744

**O=C(O)CC(=O)OC(=O)CCO, C6H8O6**

20
C6H8O6
O -0.36 2.92 -0.99
C -0.36 2.40 -2.07
O -1.01 2.89 -3.13
C 0.38 1.13 -2.43
C 1.01 0.51 -1.22
O 2.17 0.54 -0.95
O 0.04 -0.05 -0.43
C 0.40 -0.94 0.58
O 1.30 -1.71 0.47
C -0.53 -0.81 1.75
C -0.23 -1.83 2.83
O -0.39 -3.16 2.36
H -1.44 3.71 -2.85
H -0.32 0.44 -2.90
H 1.16 1.38 -3.15
H -1.55 -0.92 1.38
H -0.45 0.21 2.13
H -0.92 -1.70 3.65
H 0.78 -1.68 3.21
H 0.32 -3.32 1.74

Vibrational wavenumbers, cm⁻¹: 25, 32, 36, 51, 75, 132, 161, 182, 261, 286, 358, 409, 469, 481, 517, 535, 571, 615, 658, 672, 762, 854, 889, 911, 915, 977, 989, 1073, 1104, 1116, 1160, 1177, 1220, 1255, 1267, 1319, 1396, 1407, 1412, 1430, 1451, 1457, 1513, 1806, 1828, 1880, 3040, 3055, 3090, 3103, 3118, 3148, 3767, 3821
Zero-point energy: 390.2 kJ/mol
Entropy at 298.15 K (vibrations below 60 cm^-1 counted as 60): 474.1 J/(mol K)
Rotational constants (GHz): 2.178, 0.409, 0.374

**OCCCC[SiH3], C4H12OSi**

18
C4H12OSi
O 2.79 0.27 -0.52
C 2.10 -0.94 -0.81
C 0.90 -1.01 0.10
C -0.10 0.11 -0.13
C -1.32 0.01 0.78
Si -2.56 1.39 0.51
H 3.56 0.33 -1.09
H 2.75 -1.80 -0.65
H 1.77 -0.95 -1.85
H 1.24 -0.99 1.14
H 0.41 -1.98 -0.05
H 0.40 1.07 0.02
H -0.42 0.09 -1.18
H -1.83 -0.95 0.64
H -1.00 0.04 1.83
H -3.73 1.23 1.39
H -3.03 1.38 -0.90
H -1.94 2.70 0.78

Vibrational wavenumbers, cm⁻¹: 65, 80, 113, 150, 170, 251, 293, 316, 489, 519, 622, 733, 763, 813, 902, 941, 950, 966, 969, 1033, 1053, 1087, 1111, 1153, 1207, 1254, 1274, 1318, 1343, 1347, 1407, 1456, 1457, 1480, 1507, 1528, 2240, 2245, 2246, 3000, 3017, 3024, 3029, 3046, 3062, 3074, 3093, 3862
Zero-point energy: 401.1 kJ/mol
Entropy at 298.15 K (vibrations below 60 cm^-1 counted as 60): 388.1 J/(mol K)
Rotational constants (GHz): 7.837, 0.942, 0.886

**C#Cc1ccn(C#N)c1SCc1cc(Nc2cnc[nH]2)cnn1, C15H11N7S**

34
C15H11N7S
C 3.85 3.31 -2.76
C 3.14 3.10 -1.80
C 2.33 2.85 -0.67
C 2.66 3.12 0.70
C 1.62 2.71 1.47
N 0.65 2.19 0.63
C -0.51 1.66 1.03
N -1.51 1.21 1.41
C 1.08 2.28 -0.70
S 0.14 1.65 -2.02
C 0.95 0.02 -2.21
C 0.93 -0.75 -0.92
C -0.24 -1.36 -0.47
C -0.19 -1.96 0.77
N -1.27 -2.59 1.35
C -2.57 -2.43 0.87
C -3.45 -3.31 0.31
N -4.62 -2.68 -0.01
C -4.45 -1.43 0.34
N -3.23 -1.22 0.89
C 1.04 -1.90 1.44
N 2.12 -1.31 0.96
N 2.07 -0.71 -0.24
H 4.47 3.49 -3.60
H 3.58 3.56 1.04
H 1.47 2.73 2.53
H 1.98 0.17 -2.53
H 0.38 -0.48 -2.99
H -1.14 -1.33 -1.06
H -1.15 -2.89 2.31
H -3.29 -4.36 0.13
H -5.17 -0.64 0.22
H -2.83 -0.34 1.20
H 1.16 -2.36 2.42

Vibrational wavenumbers, cm⁻¹: 21, 38, 42, 49, 69, 79, 87, 94, 123, 132, 160, 177, 204, 230, 254, 288, 318, 329, 374, 380, 406, 420, 445, 468, 484, 491, 557, 580, 590, 595, 614, 625, 634, 646, 669, 673, 676, 706, 714, 742, 750, 772, 779, 804, 844, 869, 882, 887, 908, 913, 930, 1001, 1013, 1025, 1035, 1055, 1108, 1125, 1130, 1146, 1155, 1190, 1231, 1257, 1266, 1269, 1296, 1301, 1337, 1354, 1380, 1402, 1420, 1461, 1466, 1485, 1501, 1503, 1513, 1590, 1602, 1634, 1647, 2177, 2309, 3074, 3147, 3162, 3193, 3260, 3263, 3266, 3286, 3461, 3520, 3619
Zero-point energy: 640.9 kJ/mol
Entropy at 298.15 K (vibrations below 60 cm^-1 counted as 60): 614.7 J/(mol K)
Rotational constants (GHz): 0.517, 0.158, 0.153

**CC1(C)[C@H](CO)CN(/C=N\O)[C@H]1Cc1conn1, C11H18N4O3**

36
C11H18N4O3
C -1.82 -1.19 -1.14
C -0.42 -0.58 -1.11
C 0.32 -0.96 -2.39
C -0.44 0.95 -0.91
C -0.81 1.77 -2.12
O -0.85 3.16 -1.82
C 0.95 1.27 -0.38
N 1.41 0.02 0.23
C 2.42 0.07 1.13
N 3.08 -0.85 1.76
O 2.66 -2.15 1.38
C 0.43 -1.06 0.09
C -0.30 -1.35 1.42
C -0.84 -0.16 2.14
C -0.24 0.68 3.02
O -1.11 1.62 3.40
N -2.32 1.32 2.71
N -2.13 0.30 2.00
H -2.42 -0.88 -0.28
H -2.34 -0.88 -2.05
H -1.77 -2.28 -1.15
H 0.40 -2.05 -2.46
H 1.33 -0.55 -2.40
H -0.21 -0.61 -3.27
H -1.18 1.17 -0.13
H -1.77 1.43 -2.54
H -0.06 1.66 -2.90
H -1.56 3.31 -1.20
H 1.62 1.56 -1.20
H 0.94 2.08 0.35
H 2.78 1.07 1.36
H 3.26 -2.70 1.88
H 0.93 -1.99 -0.18
H -1.11 -2.06 1.24
H 0.42 -1.84 2.06
H 0.75 0.72 3.44

Vibrational wavenumbers, cm⁻¹: 33, 56, 69, 80, 89, 96, 114, 146, 167, 203, 225, 250, 258, 284, 296, 299, 302, 321, 340, 368, 378, 401, 472, 495, 514, 560, 583, 621, 630, 654, 679, 737, 784, 812, 856, 862, 891, 903, 916, 931, 956, 963, 972, 990, 1007, 1028, 1039, 1056, 1073, 1110, 1133, 1141, 1155, 1178, 1198, 1211, 1252, 1254, 1265, 1284, 1304, 1317, 1332, 1341, 1351, 1365, 1383, 1397, 1403, 1404, 1410, 1419, 1429, 1431, 1435, 1487, 1498, 1500, 1516, 1517, 1524, 1531, 1627, 1718, 3019, 3022, 3030, 3034, 3045, 3072, 3073, 3095, 3099, 3106, 3110, 3116, 3122, 3126, 3165, 3281, 3834, 3851
Zero-point energy: 788.2 kJ/mol
Entropy at 298.15 K (vibrations below 60 cm^-1 counted as 60): 563.5 J/(mol K)
Rotational constants (GHz): 0.458, 0.421, 0.304